Reaction enthalpies from bond strengths (calculated, gas phase, 298.15 K, bond dissociation enthalpies in kJ/mol, from a machine-learned potential, ±2 kJ/mol)

O=Cc1cccc(C(=O)CC(F)(F)F)c1 + CCl (chloromethane) → CC(=O)CC(F)(F)F + O=Cc1cccc(Cl)c1
Broken: C-C in O=Cc1cccc(C(=O)CC(F)(F)F)c1 409.5, C-Cl in CCl (chloromethane) 349.7
Formed: C-C in CC(=O)CC(F)(F)F 357.4, C-Cl in O=Cc1cccc(Cl)c1 403.3
ΔH = 759.2 - 760.7 = -1.5 kJ/mol

C#Cc1cc(C(C)C)n[nH]1 + Cl (hydrogen chloride) → C#Cc1cc(C(C)CCl)n[nH]1 + [H][H] (hydrogen)
Broken: C-H in C#Cc1cc(C(C)C)n[nH]1 426.3, Cl-H in Cl (hydrogen chloride) 431.1
Formed: C-Cl in C#Cc1cc(C(C)CCl)n[nH]1 357.3, H-H in [H][H] (hydrogen) 435.4
ΔH = 857.4 - 792.7 = 64.7 kJ/mol

CSCC=CC(=O)CS + F (hydrogen fluoride) → O=C(F)CS + C=CCSC
Broken: C-C in CSCC=CC(=O)CS 406.7, F-H in F (hydrogen fluoride) 570.3
Formed: C-F in O=C(F)CS 499.8, C-H in C=CCSC 466.0
ΔH = 977.0 - 965.8 = 11.2 kJ/mol

C#CCC(=O)CC=C + O (water) → C#CC(O)C(=O)CC=C + [H][H] (hydrogen)
Broken: C-H in C#CCC(=O)CC=C 352.0, O-H in O (water) 496.4
Formed: C-O in C#CC(O)C(=O)CC=C 327.0, H-H in [H][H] (hydrogen) 435.4
ΔH = 848.4 - 762.4 = 86.0 kJ/mol